Geometry and vibrations, computed (isolated molecules, Å, at the energy minimum):

CO[C@@](O)(C#N)CC(F)F, C5H7F2NO2

17
CO[C@@](O)(C#N)CC(F)F C5H7F2NO2
C -0.416 2.225 0.462
O -0.510 0.946 -0.165
C 0.076 -0.097 0.554
O 1.432 0.112 0.808
C -0.562 -0.221 1.896
N -1.110 -0.324 2.907
C -0.200 -1.369 -0.247
C 0.225 -1.239 -1.687
F 1.573 -0.986 -1.756
F 0.018 -2.416 -2.321
H 0.623 2.498 0.628
H -0.954 2.226 1.411
H -0.882 2.925 -0.223
H 1.909 -0.052 -0.012
H 0.329 -2.204 0.207
H -1.268 -1.576 -0.231
H -0.282 -0.450 -2.232

Frequencies (harmonic, cm-1): 60, 99, 116, 123, 156, 208, 219, 294, 342, 372, 422, 440, 499, 530, 561, 600, 673, 783, 883, 968, 1030, 1083, 1124, 1147, 1156, 1190, 1212, 1232, 1283, 1325, 1409, 1417, 1453, 1474, 1480, 1504, 1522, 2295, 3045, 3087, 3127, 3142, 3156, 3172, 3794
Zero-point energy: 330 kJ/mol
Entropy at 298.15 K (vibrations below 60 cm^-1 counted as 60): 420.9 J/(mol K)
Rotational constants (GHz): 2.169, 0.851, 0.759

O=C(CCl)O/N=C/Oc1ccccc1, C9H8ClNO3

22
O=C(CCl)O/N=C/Oc1ccccc1 C9H8ClNO3
O 3.892 -1.507 -2.182
C 2.856 -1.183 -1.679
C 1.599 -0.899 -2.468
Cl 0.444 -2.239 -2.258
O 2.800 -1.078 -0.325
N 1.563 -0.557 0.141
C 1.497 -0.778 1.393
O 0.461 -0.377 2.134
C -0.604 0.252 1.478
C -1.389 -0.451 0.578
C -2.474 0.193 -0.002
C -2.765 1.515 0.324
C -1.968 2.197 1.235
C -0.875 1.565 1.820
H 1.874 -0.864 -3.515
H 1.108 0.011 -2.144
H 2.261 -1.292 1.961
H -1.144 -1.472 0.326
H -3.092 -0.340 -0.710
H -3.611 2.009 -0.131
H -2.192 3.222 1.493
H -0.240 2.073 2.531

Frequencies (harmonic, cm-1): 21, 28, 52, 71, 96, 149, 193, 208, 256, 323, 374, 417, 431, 481, 488, 531, 566, 622, 646, 700, 732, 782, 809, 812, 842, 888, 930, 949, 977, 983, 1005, 1021, 1024, 1044, 1096, 1153, 1172, 1173, 1194, 1284, 1302, 1318, 1322, 1348, 1366, 1468, 1491, 1529, 1641, 1649, 1690, 1829, 3125, 3189, 3198, 3199, 3202, 3208, 3215, 3219
Zero-point energy: 419 kJ/mol
Entropy at 298.15 K (vibrations below 60 cm^-1 counted as 60): 477.3 J/(mol K)
Rotational constants (GHz): 1.064, 0.368, 0.309